## Acidities (calculated, isolated molecules, 298.15 K, ±1.8 kJ/mol)

### CCNC(C)=O

ion formed	atom	deprotonation enthalpy (kJ/mol)
CC[N-]C(C)=O	N	1511
[CH2-]C(=O)NCC	C	1580

### ethanol (CCO)

ion formed	atom	deprotonation enthalpy (kJ/mol)
CC[O-]	O	1586

### ethyl acetate (CCOC(C)=O)

ion formed	atom	deprotonation enthalpy (kJ/mol)
[CH2-]C(=O)OCC	C	1561

### CCS(C)(=O)=O

ion formed	atom	deprotonation enthalpy (kJ/mol)
[CH2-]S(=O)(=O)CC	C	1536
C[CH-]S(C)(=O)=O	C	1551

### CCS(C)=O

ion formed	atom	deprotonation enthalpy (kJ/mol)
[CH2-]S(=O)CC	C	1570
C[CH-]S(C)=O	C	1588

### CCc1ccc(N)cc1

ion formed	atom	deprotonation enthalpy (kJ/mol)
CCc1ccc([NH-])cc1	N	1540